Computed bonds broken and formed (gas phase, 298.15 K, bond dissociation enthalpies in kJ/mol, ±2 kJ/mol)

O=C=C(CC1CO1)C(F)(F)F + N (ammonia) → NC(=C=O)CC1CO1 + FC(F)F (fluoroform): ΔH 57.9 kJ/mol
  broken: C-C in O=C=C(CC1CO1)C(F)(F)F 410.4, N-H in N (ammonia) 448.6
  formed: C-N in NC(=C=O)CC1CO1 355.0, C-H in FC(F)F (fluoroform) 446.1

CC(=O)Nc1nc(C=O)cs1 + C (methane) → CC(C)=O (acetone) + Nc1nc(C=O)cs1: ΔH 58.1 kJ/mol
  broken: C-N in CC(=O)Nc1nc(C=O)cs1 346.1, C-H in C (methane) 438.0
  formed: C-C in CC(C)=O (acetone) 352.2, N-H in Nc1nc(C=O)cs1 373.8

CNC(=O)C(CCl)[N+](=O)[O-] + N (ammonia) → CNC(=O)C(N)[N+](=O)[O-] + CCl (chloromethane): ΔH 23.4 kJ/mol
  broken: C-C in CNC(=O)C(CCl)[N+](=O)[O-] 348.7, N-H in N (ammonia) 448.6
  formed: C-N in CNC(=O)C(N)[N+](=O)[O-] 359.1, C-H in CCl (chloromethane) 414.8

COP(=O)(O)OCCCO + O (water) → OCCO (ethylene glycol) + COP(=O)(O)OC: ΔH 78.3 kJ/mol
  broken: C-C in COP(=O)(O)OCCCO 401.0, O-H in O (water) 496.4
  formed: C-O in OCCO (ethylene glycol) 400.5, C-H in COP(=O)(O)OC 418.6

CSCC=CCF + N (ammonia) → CN (methylamine) + FCC=CCS: ΔH 43.3 kJ/mol
  broken: C-S in CSCC=CCF 314.1, N-H in N (ammonia) 448.6
  formed: C-N in CN (methylamine) 352.4, S-H in FCC=CCS 367.0